Vibrations (computed, gas phase, harmonic):

C=C[C@@H](N/C=C/NC(C)=O)B(O)O, C7H13BN2O3

Frequencies (harmonic, cm-1): 32, 42, 52, 56, 69, 93, 110, 155, 192, 203, 246, 296, 345, 355, 400, 424, 461, 463, 491, 560, 578, 624, 628, 630, 641, 666, 704, 808, 861, 936, 940, 943, 975, 1010, 1024, 1029, 1050, 1057, 1077, 1139, 1202, 1226, 1242, 1271, 1305, 1316, 1319, 1343, 1391, 1407, 1444, 1458, 1479, 1496, 1515, 1548, 1679, 1743, 1744, 2902, 3056, 3138, 3141, 3144, 3158, 3160, 3236, 3253, 3599, 3655, 3812, 3858
Zero-point energy: 132.4 kcal/mol
Entropy at 298.15 K (vibrations below 60 cm^-1 counted as 60): 518.6 J/(mol K)
Rotational constants (GHz): 1.680, 0.323, 0.284

C=C[C@@H](N/C=C\NC(C)=O)C(C)C, C10H18N2O

Frequencies (harmonic, cm-1): 24, 52, 63, 77, 82, 104, 127, 175, 207, 228, 239, 260, 281, 309, 320, 357, 417, 446, 483, 526, 557, 563, 602, 634, 668, 673, 712, 789, 848, 919, 927, 937, 944, 956, 980, 1004, 1012, 1027, 1049, 1059, 1072, 1086, 1139, 1208, 1214, 1232, 1280, 1290, 1306, 1322, 1358, 1366, 1384, 1409, 1409, 1427, 1434, 1442, 1479, 1493, 1496, 1508, 1512, 1521, 1534, 1568, 1692, 1716, 1732, 3008, 3016, 3027, 3034, 3057, 3101, 3108, 3113, 3116, 3141, 3143, 3145, 3156, 3176, 3225, 3245, 3493, 3640
Zero-point energy: 170.4 kcal/mol
Entropy at 298.15 K (vibrations below 60 cm^-1 counted as 60): 517.8 J/(mol K)
Rotational constants (GHz): 1.078, 0.480, 0.459

C=C[C@@H](N/C=C\NC(C)=O)C1CCC1, C11H18N2O

Frequencies (harmonic, cm-1): 37, 49, 63, 72, 93, 105, 130, 147, 174, 186, 217, 239, 283, 339, 415, 419, 487, 500, 523, 533, 605, 633, 638, 688, 702, 765, 780, 802, 820, 907, 924, 932, 938, 942, 944, 966, 985, 1013, 1030, 1045, 1059, 1068, 1077, 1113, 1136, 1199, 1207, 1210, 1243, 1260, 1263, 1276, 1280, 1288, 1302, 1319, 1322, 1375, 1401, 1408, 1422, 1456, 1479, 1479, 1489, 1497, 1514, 1532, 1568, 1692, 1720, 1729, 3006, 3043, 3049, 3056, 3057, 3065, 3109, 3123, 3137, 3137, 3148, 3150, 3159, 3179, 3221, 3243, 3460, 3642
Zero-point energy: 175.0 kcal/mol
Entropy at 298.15 K (vibrations below 60 cm^-1 counted as 60): 519.4 J/(mol K)
Rotational constants (GHz): 1.088, 0.400, 0.319

C=C[C@@H](N/C=C\NC(C)=O)[C@@H]1CO1, C9H14N2O2

Frequencies (harmonic, cm-1): 32, 47, 75, 80, 94, 102, 122, 149, 209, 226, 244, 299, 346, 384, 422, 515, 538, 591, 610, 625, 654, 676, 737, 762, 771, 844, 871, 932, 948, 966, 972, 987, 1010, 1017, 1029, 1061, 1067, 1102, 1112, 1149, 1172, 1189, 1199, 1262, 1286, 1305, 1318, 1334, 1376, 1405, 1416, 1435, 1458, 1485, 1489, 1498, 1518, 1564, 1685, 1731, 1757, 3046, 3057, 3125, 3140, 3146, 3149, 3151, 3159, 3186, 3228, 3241, 3246, 3508, 3579
Zero-point energy: 141.8 kcal/mol
Entropy at 298.15 K (vibrations below 60 cm^-1 counted as 60): 496.7 J/(mol K)
Rotational constants (GHz): 1.370, 0.472, 0.391

C=C[C@@H](N/C=C\NC(C)=O)[C@H]1CO1, C9H14N2O2

Frequencies (harmonic, cm-1): 13, 26, 49, 60, 76, 108, 112, 161, 176, 218, 236, 296, 356, 375, 433, 489, 504, 569, 587, 623, 641, 663, 702, 728, 829, 851, 880, 925, 944, 954, 975, 995, 1006, 1018, 1052, 1059, 1070, 1106, 1150, 1161, 1182, 1193, 1204, 1241, 1283, 1284, 1289, 1322, 1362, 1394, 1409, 1437, 1451, 1478, 1480, 1493, 1526, 1534, 1694, 1731, 1758, 2949, 3058, 3115, 3140, 3143, 3150, 3151, 3155, 3162, 3211, 3250, 3250, 3497, 3625
Zero-point energy: 141.2 kcal/mol
Entropy at 298.15 K (vibrations below 60 cm^-1 counted as 60): 507.1 J/(mol K)
Rotational constants (GHz): 1.560, 0.328, 0.309

C=C[C@@H](N/C=C\NC(C)=O)NC(C)=O, C9H15N3O2

Frequencies (harmonic, cm-1): 33, 50, 60, 76, 84, 95, 97, 118, 125, 148, 172, 214, 268, 301, 366, 415, 422, 462, 489, 523, 580, 606, 625, 627, 648, 668, 693, 740, 758, 799, 936, 944, 945, 989, 998, 1011, 1022, 1037, 1042, 1061, 1063, 1067, 1099, 1183, 1199, 1266, 1272, 1303, 1322, 1342, 1377, 1407, 1410, 1418, 1458, 1478, 1483, 1487, 1497, 1499, 1551, 1569, 1687, 1728, 1736, 1761, 3057, 3059, 3089, 3136, 3142, 3152, 3154, 3161, 3167, 3183, 3242, 3242, 3481, 3549, 3640
Zero-point energy: 152.1 kcal/mol
Entropy at 298.15 K (vibrations below 60 cm^-1 counted as 60): 537.5 J/(mol K)
Rotational constants (GHz): 0.895, 0.443, 0.331